Conformers, computed (gas phase, atoms numbered as in the SMILES, hydrogens last, ±0.004 eV):

**FC(F)(F)OCC[C@H](Cl)C1CCC1**

| conformer | shape | energy above the lowest (eV) |
| --- | --- | --- |
| 1 | F1-C2-O5-C6 -59°; C2-O5-C6-C7 -179°; O5-C6-C7-C8 -62°; C6-C7-C8-Cl9 -63°; C7-C8-C10-C11 64° | 0.000 |
| 2 | F1-C2-O5-C6 -44°; C2-O5-C6-C7 -71°; O5-C6-C7-C8 -56°; C6-C7-C8-Cl9 -64°; C7-C8-C10-C11 -173° | 0.016 |
| 3 | F1-C2-O5-C6 179°; C2-O5-C6-C7 179°; O5-C6-C7-C8 59°; C6-C7-C8-Cl9 -178°; C7-C8-C10-C11 -78° | 0.035 |
| 4 | F1-C2-O5-C6 61°; C2-O5-C6-C7 -180°; O5-C6-C7-C8 -174°; C6-C7-C8-Cl9 -61°; C7-C8-C10-C11 65° | 0.044 |
| 5 | F1-C2-O5-C6 75°; C2-O5-C6-C7 -72°; O5-C6-C7-C8 -55°; C6-C7-C8-Cl9 -64°; C7-C8-C10-C11 172° | 0.049 |

**O[C@H](c1cccnc1)[C@H]1CC[C@H](Cl)C1**

| conformer | shape | energy above the lowest (eV) |
| --- | --- | --- |
| 1 | H15-O1-C2-C3 -63°; O1-C2-C3-C4 -26°; O1-C2-C9-C10 -59° | 0.000 |
| 2 | H15-O1-C2-C3 -56°; O1-C2-C3-C4 -48°; O1-C2-C9-C10 180° | 0.042 |
| 3 | H15-O1-C2-C3 -58°; O1-C2-C3-C4 -33°; O1-C2-C9-C10 66° | 0.045 |
| 4 | H15-O1-C2-C3 -61°; O1-C2-C3-C4 160°; O1-C2-C9-C10 -65° | 0.056 |
| 5 | H15-O1-C2-C3 -58°; O1-C2-C3-C4 -31°; O1-C2-C9-C10 60° | 0.081 |

**O[C@H](c1cccnc1)[C@H]1CC[C@@H](Cl)C1**

| conformer | shape | energy above the lowest (eV) |
| --- | --- | --- |
| 1 | H15-O1-C2-C3 -59°; O1-C2-C3-C4 -48°; O1-C2-C9-C10 179° | 0.000 |
| 2 | H15-O1-C2-C3 145°; O1-C2-C3-C4 -22°; O1-C2-C9-C10 -69° | 0.036 |
| 3 | H15-O1-C2-C3 -56°; O1-C2-C3-C4 -49°; O1-C2-C9-C10 -178° | 0.052 |
| 4 | H15-O1-C2-C3 -63°; O1-C2-C3-C4 -25°; O1-C2-C9-C10 -57° | 0.056 |
| 5 | H15-O1-C2-C3 -180°; O1-C2-C3-C4 132°; O1-C2-C9-C10 177° | 0.085 |

**O[C@H](c1cccnc1)[C@@H]1CC[C@H](Cl)C1**

| conformer | shape | energy above the lowest (eV) |
| --- | --- | --- |
| 1 | H15-O1-C2-C3 -59°; O1-C2-C3-C4 -48°; O1-C2-C9-C10 -59° | 0.000 |
| 2 | H15-O1-C2-C3 156°; O1-C2-C3-C4 155°; O1-C2-C9-C10 55° | 0.038 |
| 3 | H15-O1-C2-C3 -56°; O1-C2-C3-C4 -31°; O1-C2-C9-C10 -173° | 0.057 |
| 4 | H15-O1-C2-C3 -180°; O1-C2-C3-C4 135°; O1-C2-C9-C10 -61° | 0.061 |
| 5 | H15-O1-C2-C3 -65°; O1-C2-C3-C4 -21°; O1-C2-C9-C10 58° | 0.064 |

**O[C@H](c1cccnc1)[C@@H]1CC[C@@H](Cl)C1**

| conformer | shape | energy above the lowest (eV) |
| --- | --- | --- |
| 1 | H15-O1-C2-C3 -63°; O1-C2-C3-C4 -21°; O1-C2-C9-C10 57° | 0.000 |
| 2 | H15-O1-C2-C3 -65°; O1-C2-C3-C4 -24°; O1-C2-C9-C10 61° | 0.024 |
| 3 | H15-O1-C2-C3 -59°; O1-C2-C3-C4 -31°; O1-C2-C9-C10 -175° | 0.038 |
| 4 | H15-O1-C2-C3 -57°; O1-C2-C3-C4 -33°; O1-C2-C9-C10 -171° | 0.054 |
| 5 | H15-O1-C2-C3 -166°; O1-C2-C3-C4 -16°; O1-C2-C9-C10 57° | 0.055 |

**NCC[C@H](Br)c1ccc([N+](=O)[O-])cc1**

| conformer | shape | energy above the lowest (eV) |
| --- | --- | --- |
| 1 | H15-N1-C2-C3 68°; N1-C2-C3-C4 58°; C2-C3-C4-Br5 -177°; C3-C4-C6-C7 -114°; C8-C9-N10-O11 -1° | 0.000 |
| 2 | H15-N1-C2-C3 165°; N1-C2-C3-C4 -61°; C2-C3-C4-Br5 -68°; C3-C4-C6-C7 -128°; C8-C9-N10-O11 178° | 0.014 |
| 3 | H15-N1-C2-C3 84°; N1-C2-C3-C4 -51°; C2-C3-C4-Br5 -58°; C3-C4-C6-C7 61°; C8-C9-N10-O11 180° | 0.027 |
| 4 | H15-N1-C2-C3 175°; N1-C2-C3-C4 178°; C2-C3-C4-Br5 -176°; C3-C4-C6-C7 -123°; C8-C9-N10-O11 -1° | 0.075 |
| 5 | H15-N1-C2-C3 66°; N1-C2-C3-C4 178°; C2-C3-C4-Br5 -175°; C3-C4-C6-C7 -122°; C8-C9-N10-O11 178° | 0.083 |